Geometry and vibrations (computed, isolated molecules, Å, at the energy minimum)

COC(=O)[C@@H]1[C@@H](Br)OCC[C@@H]1S(N)(=O)=O, C7H12BrNO5S:

27
COC(=O)[C@@H]1[C@@H](Br)OCC[C@@H]1S(N)(=O)=O C7H12BrNO5S
H 0.030 1.739 -2.989
C 0.868 -1.078 1.489
H -0.618 -1.854 0.150
Br 1.871 -2.782 1.267
C 0.709 -0.552 -0.942
H -3.621 0.715 1.332
C 1.647 0.623 -0.694
H -3.421 0.002 2.958
O -1.320 1.190 0.192
C -1.149 0.106 0.696
H 3.088 1.187 0.820
H 0.332 -1.226 2.419
H 1.071 1.530 -0.513
N -0.720 1.173 -2.623
C -2.929 0.524 2.146
O -1.885 -0.358 1.703
H -2.503 1.462 2.489
H 3.186 -0.512 0.319
O -1.480 -1.132 -2.189
H 1.305 -1.433 -1.194
S -0.290 -0.382 -2.432
O 1.710 -0.007 1.661
O 0.581 -0.680 -3.523
C -0.093 -0.913 0.304
H -1.169 1.559 -1.801
H 2.289 0.780 -1.562
C 2.508 0.320 0.519

Vibrational wavenumbers, cm⁻¹: 35, 67, 78, 95, 120, 136, 157, 167, 186, 219, 245, 262, 286, 293, 332, 371, 383, 399, 470, 500, 508, 555, 590, 606, 650, 698, 708, 810, 825, 859, 885, 921, 936, 960, 1010, 1047, 1060, 1090, 1114, 1159, 1161, 1186, 1186, 1219, 1225, 1254, 1264, 1274, 1283, 1320, 1345, 1375, 1385, 1406, 1413, 1424, 1482, 1492, 1498, 1507, 1512, 1601, 1781, 3048, 3056, 3061, 3072, 3110, 3119, 3140, 3158, 3168, 3191, 3514, 3642
Zero-point energy: 131.0 kcal/mol
Entropy at 298.15 K (vibrations below 60 cm^-1 counted as 60): 522.3 J/(mol K)
Rotational constants (GHz): 0.518, 0.337, 0.261

COC(=O)[C@H]1[C@H](Br)OCC[C@@H]1S(N)(=O)=O, C7H12BrNO5S:

27
COC(=O)[C@H]1[C@H](Br)OCC[C@@H]1S(N)(=O)=O C7H12BrNO5S
O 1.939 1.000 -1.304
C 0.158 0.907 1.766
C -1.184 -0.857 2.490
H -0.537 3.648 -1.967
H 1.849 -1.389 -1.726
O -0.078 -0.007 2.792
C -0.931 -1.668 1.231
H 0.333 2.355 -2.845
O -0.474 -0.550 -2.481
O -1.170 -2.727 -1.502
Br 1.601 2.050 2.361
H -1.510 -0.090 -0.129
H -0.697 1.568 1.611
C 0.293 2.953 -1.939
H -1.303 -1.497 3.359
C 0.549 0.193 0.475
N 1.192 -2.052 -1.331
C -0.635 -0.710 0.088
C 0.943 1.135 -0.639
H 1.415 -0.431 0.688
H -2.089 -0.249 2.375
H -1.800 -2.279 0.995
S -0.360 -1.551 -1.467
H -0.077 -2.331 1.385
O 0.039 2.097 -0.813
H 1.298 -2.997 -1.671
H 1.234 3.478 -1.800

Vibrational wavenumbers, cm⁻¹: 50, 57, 68, 105, 121, 131, 139, 163, 192, 224, 228, 242, 284, 305, 320, 336, 375, 382, 456, 460, 491, 525, 535, 577, 652, 729, 752, 765, 819, 861, 902, 915, 970, 992, 1026, 1076, 1095, 1105, 1106, 1123, 1156, 1175, 1186, 1197, 1222, 1235, 1276, 1289, 1310, 1324, 1334, 1355, 1375, 1382, 1405, 1412, 1479, 1488, 1497, 1505, 1509, 1583, 1792, 3004, 3048, 3058, 3062, 3070, 3109, 3123, 3133, 3158, 3187, 3504, 3638
Zero-point energy: 130.4 kcal/mol
Entropy at 298.15 K (vibrations below 60 cm^-1 counted as 60): 527.8 J/(mol K)
Rotational constants (GHz): 0.641, 0.317, 0.244

COC(=O)[C@@H]1[C@@H](C(=O)N[C@H]2CCCCS2)[C@H]1C(F)(F)F, C12H16F3NO3S:

36
COC(=O)[C@@H]1[C@@H](C(=O)N[C@H]2CCCCS2)[C@H]1C(F)(F)F C12H16F3NO3S
C -1.116 -3.945 -0.912
C -0.112 -0.525 0.439
H -0.882 4.602 3.216
C 0.625 4.797 1.667
H -2.210 -6.094 0.102
F 1.255 -1.720 -3.520
C 0.770 -1.031 -2.482
F 1.766 -0.868 -1.609
C -0.221 -2.764 -0.829
H -1.634 -6.438 -1.538
C -1.328 -6.229 -0.517
H -1.935 -1.470 -0.349
H 2.203 4.566 0.221
H 0.774 -2.917 -0.441
H -0.704 -7.026 -0.131
F 0.441 0.188 -2.941
N -0.394 0.786 0.225
H 0.277 3.237 -0.629
O -0.511 -5.051 -0.477
C -0.164 3.983 2.680
H 0.869 1.369 1.711
H 2.340 3.505 1.608
C 1.626 3.940 0.902
O -2.251 -3.905 -1.319
H 1.723 2.244 -0.432
H -1.197 -1.905 -2.614
O 0.649 -0.925 1.297
C -0.417 -1.714 -1.891
C 0.966 2.816 0.109
H 0.505 3.535 3.417
C -0.861 -1.453 -0.485
H -0.995 1.032 -0.544
H -0.069 5.269 0.968
C 0.200 1.847 0.996
H 1.154 5.595 2.192
S -1.144 2.670 1.912

Vibrational wavenumbers, cm⁻¹: 7, 25, 35, 39, 44, 60, 83, 93, 113, 138, 149, 176, 185, 214, 223, 250, 269, 318, 324, 339, 362, 392, 420, 422, 456, 477, 499, 538, 568, 585, 620, 661, 692, 708, 740, 762, 790, 822, 854, 863, 899, 921, 937, 952, 980, 984, 996, 1044, 1051, 1066, 1084, 1092, 1104, 1120, 1136, 1152, 1170, 1186, 1188, 1201, 1213, 1220, 1232, 1250, 1261, 1278, 1299, 1309, 1329, 1343, 1364, 1379, 1394, 1396, 1411, 1472, 1478, 1480, 1488, 1497, 1499, 1507, 1523, 1558, 1756, 1787, 3022, 3025, 3033, 3040, 3070, 3073, 3079, 3086, 3094, 3108, 3154, 3172, 3188, 3194, 3217, 3624
Zero-point energy: 176.5 kcal/mol
Entropy at 298.15 K (vibrations below 60 cm^-1 counted as 60): 622.2 J/(mol K)
Rotational constants (GHz): 0.567, 0.148, 0.128

COC(=O)[C@@H]1[C@@H]2[C@@H](Br)[C@@H](OC)CCC[C@@]2(OC)C[C@@H]1C(=O)O, C15H23BrO6:

45
COC(=O)[C@@H]1[C@@H]2[C@@H](Br)[C@@H](OC)CCC[C@@]2(OC)C[C@@H]1C(=O)O C15H23BrO6
H 1.328 0.102 -2.278
Br 2.238 1.222 2.327
C -0.859 -1.261 1.940
C 3.035 3.037 -1.383
C 0.497 -1.382 1.273
H -2.030 0.777 4.123
H -1.104 -2.389 -1.161
O 2.394 1.928 -0.793
H -0.864 2.543 -0.419
H 3.303 3.779 -0.626
H -0.224 -0.278 -2.984
C 0.506 -2.550 0.281
C 0.045 2.606 -1.016
C -2.544 -0.362 -1.057
C 1.223 2.290 -0.088
H 0.130 3.645 -1.339
C -2.157 -0.075 3.466
H 1.556 -2.802 0.108
C 0.846 -0.218 0.318
H 1.847 -0.431 -0.067
C -0.135 -0.446 -0.849
H -2.398 -0.327 -2.139
H -0.159 -4.989 2.209
C 0.254 0.246 -2.152
C -0.128 -3.833 0.747
O 0.278 -4.157 1.993
C -0.092 1.732 -2.267
H -3.332 0.338 -0.788
H 2.406 3.515 -2.139
O -1.386 0.045 -0.356
O -0.896 -0.246 2.811
C -0.108 -1.983 -1.007
H 0.532 2.145 -3.062
H 1.244 -1.483 2.058
O -0.836 -4.545 0.087
H 0.486 -2.256 -1.878
H -2.854 -1.367 -0.764
H 3.939 2.667 -1.858
C 0.887 1.181 0.899
H -2.411 -0.966 4.035
H 1.430 3.185 0.510
H -1.122 1.833 -2.614
H -2.937 0.114 2.732
H -0.039 1.427 1.407
O -1.786 -2.011 1.755

Vibrational wavenumbers, cm⁻¹: 43, 44, 61, 72, 81, 88, 98, 103, 119, 124, 149, 154, 157, 168, 174, 184, 204, 227, 241, 257, 265, 291, 306, 313, 335, 348, 375, 392, 435, 462, 488, 548, 562, 584, 596, 624, 658, 678, 701, 725, 750, 773, 799, 813, 837, 862, 875, 902, 940, 968, 979, 1013, 1028, 1039, 1047, 1070, 1080, 1108, 1126, 1130, 1139, 1155, 1171, 1178, 1183, 1184, 1186, 1187, 1206, 1212, 1216, 1226, 1233, 1242, 1246, 1259, 1274, 1292, 1298, 1314, 1323, 1334, 1342, 1362, 1376, 1392, 1403, 1406, 1408, 1416, 1428, 1471, 1478, 1479, 1482, 1489, 1496, 1496, 1500, 1504, 1507, 1508, 1516, 1527, 1780, 1821, 2996, 3001, 3016, 3029, 3039, 3042, 3049, 3051, 3059, 3063, 3067, 3081, 3087, 3090, 3099, 3109, 3125, 3139, 3142, 3145, 3160, 3177, 3777
Zero-point energy: 237.0 kcal/mol
Entropy at 298.15 K (vibrations below 60 cm^-1 counted as 60): 664.8 J/(mol K)
Rotational constants (GHz): 0.322, 0.201, 0.166